Proton affinities, computed (isolated molecules, 298.15 K, ±2 kJ/mol)

BrC1CCCC(Br)O1:

ion formed,atom,proton affinity (kJ/mol)
BrC1CCCC(Br)[OH+]1,O,771

BrC1CCCC(Cc2ccccc2)O1:

ion formed,atom,proton affinity (kJ/mol)
BrC1CCCC(Cc2ccccc2)[OH+]1,O,835